## Reaction enthalpies from bond strengths, calculated (isolated molecules, 298.15 K, bond dissociation enthalpies in kJ/mol, ±2 kJ/mol)

CSc1cncc(F)c1 + [H][H] → Fc1cccnc1 + CS; broken C-S in CSc1cncc(F)c1 361.2, H-H in [H][H] 435.4; formed C-H in Fc1cccnc1 473.4, S-H in CS 360.3; ΔH 796.6 - 833.7 = -37.1 kJ/mol